**Bonds broken and formed (computed, isolated molecules, 298.15 K, bond dissociation enthalpies in kJ/mol, machine-learned potential, ±3 kJ/mol)**

COCC(Cc1ccncc1)OC(C)=O + ammonia (N) → CON + CC(=O)OC(C)Cc1ccncc1
Broken: O-C in COCC(Cc1ccncc1)OC(C)=O 362, N-H in ammonia (N) 449
Formed: O-N in CON 231, C-H in CC(=O)OC(C)Cc1ccncc1 431
ΔH = 811 - 662 = 149 kJ/mol